Bond lengths and angles (computed, isolated molecules, atoms numbered as in the SMILES, hydrogens last):

NC(=O)c1ncc2nnncc2c1Cl:

{"bond": "N1-C2", "length_angstrom": 1.350}
{"bond": "C2=O3", "length_angstrom": 1.215}
{"bond": "C2-C4", "length_angstrom": 1.513}
{"bond": "C4:N5", "length_angstrom": 1.366}
{"bond": "N5:C6", "length_angstrom": 1.307}
{"bond": "C6:C7", "length_angstrom": 1.413}
{"bond": "C7:N8", "length_angstrom": 1.367}
{"bond": "N8:N9", "length_angstrom": 1.284}
{"bond": "N9:N10", "length_angstrom": 1.373}
{"bond": "N10:C11", "length_angstrom": 1.308}
{"bond": "C11:C12", "length_angstrom": 1.415}
{"bond": "C12:C13", "length_angstrom": 1.418}
{"bond": "C13-Cl14", "length_angstrom": 1.713}
{"bond": "C13:C4", "length_angstrom": 1.383}
{"bond": "C12:C7", "length_angstrom": 1.390}
{"bond": "N1-H15", "length_angstrom": 1.003}
{"bond": "N1-H16", "length_angstrom": 1.002}
{"bond": "C6-H17", "length_angstrom": 1.082}
{"bond": "C11-H18", "length_angstrom": 1.081}

{"angle": "N1-C2-O3", "value_degrees": 123.9}
{"angle": "N1-C2-C4", "value_degrees": 113.3}
{"angle": "O3-C2-C4", "value_degrees": 122.8}
{"angle": "C2-C4-N5", "value_degrees": 114.5}
{"angle": "C2-C4-C13", "value_degrees": 123.7}
{"angle": "N5-C4-C13", "value_degrees": 121.8}
{"angle": "C4-N5-C6", "value_degrees": 120.6}
{"angle": "N5-C6-C7", "value_degrees": 121.6}
{"angle": "C6-C7-N8", "value_degrees": 119.1}
{"angle": "C6-C7-C12", "value_degrees": 118.9}
{"angle": "N8-C7-C12", "value_degrees": 122.0}
{"angle": "C7-N8-N9", "value_degrees": 120.1}
{"angle": "N8-N9-N10", "value_degrees": 121.6}
{"angle": "N9-N10-C11", "value_degrees": 119.9}

NC(=O)c1nccc([C@@H](N)Cl)c1S(=O)(=O)CC(=O)O:

{"bond": "N1-C2", "length_angstrom": 1.335}
{"bond": "C2=O3", "length_angstrom": 1.225}
{"bond": "C2-C4", "length_angstrom": 1.511}
{"bond": "C4:N5", "length_angstrom": 1.334}
{"bond": "N5:C6", "length_angstrom": 1.331}
{"bond": "C6:C7", "length_angstrom": 1.385}
{"bond": "C7:C8", "length_angstrom": 1.391}
{"bond": "C8-C9", "length_angstrom": 1.514}
{"bond": "C9-N10", "length_angstrom": 1.413}
{"bond": "C9-Cl11", "length_angstrom": 1.849}
{"bond": "C8:C12", "length_angstrom": 1.405}
{"bond": "C12-S13", "length_angstrom": 1.801}
{"bond": "S13=O14", "length_angstrom": 1.431}
{"bond": "S13=O15", "length_angstrom": 1.430}
{"bond": "S13-C16", "length_angstrom": 1.790}
{"bond": "C16-C17", "length_angstrom": 1.529}
{"bond": "C17=O18", "length_angstrom": 1.198}
{"bond": "C17-O19", "length_angstrom": 1.329}
{"bond": "C12:C4", "length_angstrom": 1.403}
{"bond": "N1-H20", "length_angstrom": 1.004}
{"bond": "N1-H21", "length_angstrom": 1.004}
{"bond": "C6-H22", "length_angstrom": 1.081}
{"bond": "C7-H23", "length_angstrom": 1.078}
{"bond": "C9-H24", "length_angstrom": 1.081}
{"bond": "N10-H25", "length_angstrom": 1.011}
{"bond": "N10-H26", "length_angstrom": 1.009}
{"bond": "C16-H27", "length_angstrom": 1.084}
{"bond": "C16-H28", "length_angstrom": 1.087}
{"bond": "O19-H29", "length_angstrom": 0.974}

{"angle": "N1-C2-O3", "value_degrees": 124.0}
{"angle": "N1-C2-C4", "value_degrees": 114.8}
{"angle": "O3-C2-C4", "value_degrees": 121.1}
{"angle": "C2-C4-N5", "value_degrees": 113.4}
{"angle": "C2-C4-C12", "value_degrees": 122.9}
{"angle": "N5-C4-C12", "value_degrees": 123.6}
{"angle": "C4-N5-C6", "value_degrees": 117.6}
{"angle": "N5-C6-C7", "value_degrees": 123.1}
{"angle": "C6-C7-C8", "value_degrees": 120.0}
{"angle": "C7-C8-C9", "value_degrees": 118.8}
{"angle": "C7-C8-C12", "value_degrees": 117.2}
{"angle": "C9-C8-C12", "value_degrees": 123.9}
{"angle": "C8-C9-N10", "value_degrees": 113.4}
{"angle": "C8-C9-Cl11", "value_degrees": 105.4}

NC(=O)c1nccc2nc(/C=N\O)ccc12:

{"bond": "N1-C2", "length_angstrom": 1.346}
{"bond": "C2=O3", "length_angstrom": 1.220}
{"bond": "C2-C4", "length_angstrom": 1.517}
{"bond": "C4:N5", "length_angstrom": 1.318}
{"bond": "N5:C6", "length_angstrom": 1.353}
{"bond": "C6:C7", "length_angstrom": 1.368}
{"bond": "C7:C8", "length_angstrom": 1.409}
{"bond": "C8:N9", "length_angstrom": 1.361}
{"bond": "N9:C10", "length_angstrom": 1.324}
{"bond": "C10-C11", "length_angstrom": 1.462}
{"bond": "C11=N12", "length_angstrom": 1.291}
{"bond": "N12-O13", "length_angstrom": 1.359}
{"bond": "C10:C14", "length_angstrom": 1.420}
{"bond": "C14:C15", "length_angstrom": 1.365}
{"bond": "C15:C16", "length_angstrom": 1.422}
{"bond": "C16:C4", "length_angstrom": 1.426}
{"bond": "C16:C8", "length_angstrom": 1.415}
{"bond": "N1-H17", "length_angstrom": 1.004}
{"bond": "N1-H18", "length_angstrom": 1.002}
{"bond": "C6-H19", "length_angstrom": 1.081}
{"bond": "C7-H20", "length_angstrom": 1.080}
{"bond": "C11-H21", "length_angstrom": 1.082}
{"bond": "O13-H22", "length_angstrom": 0.986}
{"bond": "C14-H23", "length_angstrom": 1.080}
{"bond": "C15-H24", "length_angstrom": 1.077}

{"angle": "N1-C2-O3", "value_degrees": 123.5}
{"angle": "N1-C2-C4", "value_degrees": 113.4}
{"angle": "O3-C2-C4", "value_degrees": 123.1}
{"angle": "C2-C4-N5", "value_degrees": 114.8}
{"angle": "C2-C4-C16", "value_degrees": 122.3}
{"angle": "N5-C4-C16", "value_degrees": 122.9}
{"angle": "C4-N5-C6", "value_degrees": 119.2}
{"angle": "N5-C6-C7", "value_degrees": 123.2}
{"angle": "C6-C7-C8", "value_degrees": 118.7}
{"angle": "C7-C8-N9", "value_degrees": 118.2}
{"angle": "C7-C8-C16", "value_degrees": 119.0}
{"angle": "N9-C8-C16", "value_degrees": 122.8}
{"angle": "C8-N9-C10", "value_degrees": 118.6}
{"angle": "N9-C10-C11", "value_degrees": 118.9}

NC(=O)c1nccnn1:

{"bond": "N1-C2", "length_angstrom": 1.350}
{"bond": "C2=O3", "length_angstrom": 1.211}
{"bond": "C2-C4", "length_angstrom": 1.518}
{"bond": "C4:N5", "length_angstrom": 1.338}
{"bond": "N5:C6", "length_angstrom": 1.320}
{"bond": "C6:C7", "length_angstrom": 1.396}
{"bond": "C7:N8", "length_angstrom": 1.325}
{"bond": "N8:N9", "length_angstrom": 1.332}
{"bond": "N9:C4", "length_angstrom": 1.330}
{"bond": "N1-H10", "length_angstrom": 1.004}
{"bond": "N1-H11", "length_angstrom": 1.002}
{"bond": "C6-H12", "length_angstrom": 1.082}
{"bond": "C7-H13", "length_angstrom": 1.080}

{"angle": "N1-C2-O3", "value_degrees": 125.1}
{"angle": "N1-C2-C4", "value_degrees": 113.5}
{"angle": "O3-C2-C4", "value_degrees": 121.4}
{"angle": "C2-C4-N5", "value_degrees": 117.0}
{"angle": "C2-C4-N9", "value_degrees": 116.4}
{"angle": "N5-C4-N9", "value_degrees": 126.5}
{"angle": "C4-N5-C6", "value_degrees": 114.2}
{"angle": "N5-C6-C7", "value_degrees": 121.0}
{"angle": "C6-C7-N8", "value_degrees": 121.7}
{"angle": "C7-N8-N9", "value_degrees": 117.6}
{"angle": "N8-N9-C4", "value_degrees": 118.9}

NC(=O)c1ncn(/C=N/OCc2cccc3n[nH]nc23)n1:

{"bond": "N1-C2", "length_angstrom": 1.353}
{"bond": "C2=O3", "length_angstrom": 1.212}
{"bond": "C2-C4", "length_angstrom": 1.494}
{"bond": "C4:N5", "length_angstrom": 1.368}
{"bond": "N5:C6", "length_angstrom": 1.312}
{"bond": "C6:N7", "length_angstrom": 1.354}
{"bond": "N7-C8", "length_angstrom": 1.397}
{"bond": "C8=N9", "length_angstrom": 1.270}
{"bond": "N9-O10", "length_angstrom": 1.389}
{"bond": "O10-C11", "length_angstrom": 1.422}
{"bond": "C11-C12", "length_angstrom": 1.500}
{"bond": "C12:C13", "length_angstrom": 1.370}
{"bond": "C13:C14", "length_angstrom": 1.427}
{"bond": "C14:C15", "length_angstrom": 1.369}
{"bond": "C15:C16", "length_angstrom": 1.412}
{"bond": "C16:N17", "length_angstrom": 1.349}
{"bond": "N17:N18", "length_angstrom": 1.319}
{"bond": "N18:N19", "length_angstrom": 1.320}
{"bond": "N19:C20", "length_angstrom": 1.349}
{"bond": "N7:N21", "length_angstrom": 1.353}
{"bond": "N21:C4", "length_angstrom": 1.318}
{"bond": "C20:C12", "length_angstrom": 1.416}
{"bond": "C20:C16", "length_angstrom": 1.413}
{"bond": "N1-H22", "length_angstrom": 1.003}
{"bond": "N1-H23", "length_angstrom": 1.002}
{"bond": "C6-H24", "length_angstrom": 1.075}
{"bond": "C8-H25", "length_angstrom": 1.082}
{"bond": "C11-H26", "length_angstrom": 1.090}
{"bond": "C11-H27", "length_angstrom": 1.090}
{"bond": "C13-H28", "length_angstrom": 1.081}
{"bond": "C14-H29", "length_angstrom": 1.081}
{"bond": "C15-H30", "length_angstrom": 1.079}
{"bond": "N18-H31", "length_angstrom": 1.006}

{"angle": "N1-C2-O3", "value_degrees": 124.9}
{"angle": "N1-C2-C4", "value_degrees": 112.4}
{"angle": "O3-C2-C4", "value_degrees": 122.7}
{"angle": "C2-C4-N5", "value_degrees": 122.6}
{"angle": "C2-C4-N21", "value_degrees": 122.5}
{"angle": "N5-C4-N21", "value_degrees": 114.9}
{"angle": "C4-N5-C6", "value_degrees": 103.0}
{"angle": "N5-C6-N7", "value_degrees": 109.7}
{"angle": "C6-N7-C8", "value_degrees": 130.3}
{"angle": "C6-N7-N21", "value_degrees": 110.2}
{"angle": "C8-N7-N21", "value_degrees": 119.5}
{"angle": "N7-C8-N9", "value_degrees": 118.5}
{"angle": "C8-N9-O10", "value_degrees": 110.2}
{"angle": "N9-O10-C11", "value_degrees": 108.5}

NC(=O)c1ncn(/C=N\OCc2cccc3n[nH]nc23)n1:

{"bond": "N1-C2", "length_angstrom": 1.354}
{"bond": "C2=O3", "length_angstrom": 1.212}
{"bond": "C2-C4", "length_angstrom": 1.494}
{"bond": "C4:N5", "length_angstrom": 1.369}
{"bond": "N5:C6", "length_angstrom": 1.310}
{"bond": "C6:N7", "length_angstrom": 1.364}
{"bond": "N7-C8", "length_angstrom": 1.399}
{"bond": "C8=N9", "length_angstrom": 1.274}
{"bond": "N9-O10", "length_angstrom": 1.390}
{"bond": "O10-C11", "length_angstrom": 1.429}
{"bond": "C11-C12", "length_angstrom": 1.495}
{"bond": "C12:C13", "length_angstrom": 1.370}
{"bond": "C13:C14", "length_angstrom": 1.427}
{"bond": "C14:C15", "length_angstrom": 1.369}
{"bond": "C15:C16", "length_angstrom": 1.413}
{"bond": "C16:N17", "length_angstrom": 1.349}
{"bond": "N17:N18", "length_angstrom": 1.318}
{"bond": "N18:N19", "length_angstrom": 1.321}
{"bond": "N19:C20", "length_angstrom": 1.350}
{"bond": "N7:N21", "length_angstrom": 1.361}
{"bond": "N21:C4", "length_angstrom": 1.313}
{"bond": "C20:C12", "length_angstrom": 1.418}
{"bond": "C20:C16", "length_angstrom": 1.412}
{"bond": "N1-H22", "length_angstrom": 1.003}
{"bond": "N1-H23", "length_angstrom": 1.002}
{"bond": "C6-H24", "length_angstrom": 1.073}
{"bond": "C8-H25", "length_angstrom": 1.078}
{"bond": "C11-H26", "length_angstrom": 1.089}
{"bond": "C11-H27", "length_angstrom": 1.089}
{"bond": "C13-H28", "length_angstrom": 1.082}
{"bond": "C14-H29", "length_angstrom": 1.080}
{"bond": "C15-H30", "length_angstrom": 1.079}
{"bond": "N18-H31", "length_angstrom": 1.006}

{"angle": "N1-C2-O3", "value_degrees": 124.8}
{"angle": "N1-C2-C4", "value_degrees": 112.3}
{"angle": "O3-C2-C4", "value_degrees": 122.8}
{"angle": "C2-C4-N5", "value_degrees": 122.4}
{"angle": "C2-C4-N21", "value_degrees": 122.6}
{"angle": "N5-C4-N21", "value_degrees": 115.0}
{"angle": "C4-N5-C6", "value_degrees": 103.3}
{"angle": "N5-C6-N7", "value_degrees": 109.6}
{"angle": "C6-N7-C8", "value_degrees": 133.5}
{"angle": "C6-N7-N21", "value_degrees": 109.6}
{"angle": "C8-N7-N21", "value_degrees": 116.8}
{"angle": "N7-C8-N9", "value_degrees": 128.3}
{"angle": "C8-N9-O10", "value_degrees": 112.0}
{"angle": "N9-O10-C11", "value_degrees": 108.8}